# Calculated heats of reaction (isolated molecules, 298.15 K, ±3 kJ/mol)

reaction: type; heat of reaction (kJ/mol); Gibbs energy of reaction (kJ/mol); log10 K
O=C1NC(CO)C1F + ClCl → O=C1NC(CO)C1(F)Cl + Cl: chlorination of a saturated carbon; -121.2; -120.2; 21.1
O=C1NC(CO)C1F + ClCl → O=C1NC(C(O)Cl)C1F + Cl: chlorination of a saturated carbon; -140.5; -137.3; 24.0
O=C1NC(O)C1C(F)F → O=C1NC(=O)C1C(F)F + [H][H]: loss of hydrogen from the alcohol; 41.7; 3.7; -0.6
O=C1NC(O)C1C(F)F + ClCl → O=C1NC(O)(Cl)C1C(F)F + Cl: chlorination of a saturated carbon; -122.2; -119.5; 20.9
O=C1NCC1B(O)O + ClCl → O=C1NCC1(Cl)B(O)O + Cl: chlorination of a saturated carbon; -107.7; -106.3; 18.6
O=C1NCC1B(O)O + ClCl → O=C1NC(Cl)C1B(O)O + Cl: chlorination of a saturated carbon; -129.2; -127.9; 22.4
O=C1NCC1Br + N → NC1CNC1=O + Br: exchange of bromine for amino; 4.9; 7.1; -1.3
O=C1NCC1Br + ClCl → O=C1NC(Cl)C1Br + Cl: chlorination of a saturated carbon; -127.2; -125.0; 21.9
O=C1NCC1C(F)F + C → CC1CNC1=O + FCF: exchange of groups with methane; 29.3; 21.3; -3.7
O=C1NCC1C(F)F + ClCl → O=C1NCC1(Cl)C(F)F + Cl: chlorination of a saturated carbon; -108.0; -104.8; 18.4
O=C1NCC1C1CO1 + ClCl → O=C1NCC1(Cl)C1CO1 + Cl: chlorination of a saturated carbon; -118.0; -115.6; 20.3
O=C1NCC1C1CO1 + O → O=C1NCC1C(O)CO: opening of the epoxide with water; -111.5; -63.0; 11.0